**Conformers (computed, isolated molecules, atoms numbered as in the SMILES, hydrogens last, machine-learned potential, ±0.4 kJ/mol)**

FC(F)(F)c1nnc(/N=N\c2cc(S)nnn2)[nH]1

conformer,shape,relative energy (kJ/mol)
1,F1-C2-C5-N6 159°; N7-C8-N9-N10 41°; N9-N10-C11-C12 -128°; C12-C13-S14-H20 -179°,0.00
2,F1-C2-C5-N6 -83°; N7-C8-N9-N10 38°; N9-N10-C11-C12 -126°; C12-C13-S14-H20 -179°,0.03
3,F1-C2-C5-N6 -51°; N7-C8-N9-N10 43°; N9-N10-C11-C12 -130°; C12-C13-S14-H20 -180°,0.12

FC(F)(F)c1nnc(OCN2CC[C@H]3NCC[C@H]32)o1

conformer,shape,relative energy (kJ/mol)
1,F1-C2-C5-N6 0°; N7-C8-O9-C10 0°; C8-O9-C10-N11 177°; O9-C10-N11-C12 65°,0.00
2,F1-C2-C5-N6 -1°; N7-C8-O9-C10 0°; C8-O9-C10-N11 -98°; O9-C10-N11-C12 69°,0.44
3,F1-C2-C5-N6 -123°; N7-C8-O9-C10 -4°; C8-O9-C10-N11 -98°; O9-C10-N11-C12 69°,0.47
4,F1-C2-C5-N6 -116°; N7-C8-O9-C10 0°; C8-O9-C10-N11 -179°; O9-C10-N11-C12 64°,5.35

FC(F)(F)c1nncc(/N=N/c2cnno2)n1

conformer,shape,relative energy (kJ/mol)
1,F1-C2-C5-N6 -117°; C8-C9-N10-N11 -13°; N10-N11-C12-C13 4°,0.00
2,F1-C2-C5-N6 -120°; C8-C9-N10-N11 -150°; N10-N11-C12-C13 -180°,1.64
3,F1-C2-C5-N6 125°; C8-C9-N10-N11 153°; N10-N11-C12-C13 -179°,1.73
4,F1-C2-C5-N6 -70°; C8-C9-N10-N11 -150°; N10-N11-C12-C13 -178°,2.60

FC(F)(F)c1nncn1COc1nc(COC2NCCN2)no1

conformer,shape,relative energy (kJ/mol)
1,F1-C2-C5-N6 12°; C8-N9-C10-O11 100°; N9-C10-O11-C12 -66°; C10-O11-C12-N13 -16°; N13-C14-C15-O16 131°,0.00
2,F1-C2-C5-N6 -125°; C8-N9-C10-O11 94°; N9-C10-O11-C12 -79°; C10-O11-C12-N13 -2°; N13-C14-C15-O16 -42°,6.40
3,F1-C2-C5-N6 -127°; C8-N9-C10-O11 84°; N9-C10-O11-C12 175°; C10-O11-C12-N13 1°; N13-C14-C15-O16 177°,12.61
4,F1-C2-C5-N6 -116°; C8-N9-C10-O11 -84°; N9-C10-O11-C12 -178°; C10-O11-C12-N13 1°; N13-C14-C15-O16 -51°,12.93
5,F1-C2-C5-N6 -8°; C8-N9-C10-O11 -45°; N9-C10-O11-C12 -74°; C10-O11-C12-N13 2°; N13-C14-C15-O16 -48°,13.44

FC(F)(F)c1nnnc(Cl)c1CNc1cccnc1

conformer,shape,relative energy (kJ/mol)
1,F1-C2-C5-N6 27°; C9-C11-C12-N13 127°; C11-C12-N13-C14 -57°; C12-N13-C14-C15 159°,0.00
2,F1-C2-C5-N6 -131°; C9-C11-C12-N13 -48°; C11-C12-N13-C14 -53°; C12-N13-C14-C15 -31°,0.59
3,F1-C2-C5-N6 -129°; C9-C11-C12-N13 80°; C11-C12-N13-C14 -172°; C12-N13-C14-C15 23°,1.51
4,F1-C2-C5-N6 -149°; C9-C11-C12-N13 -129°; C11-C12-N13-C14 83°; C12-N13-C14-C15 -12°,2.95
5,F1-C2-C5-N6 7°; C9-C11-C12-N13 60°; C11-C12-N13-C14 60°; C12-N13-C14-C15 -120°,3.93

FC(F)(F)c1nnncc1O[C@H]1O[C@H]1[C@H](CS)c1ncon1

conformer,shape,relative energy (kJ/mol)
1,F1-C2-C5-N6 -123°; C9-C10-O11-C12 -8°; C10-O11-C12-O13 76°; O13-C14-C15-C16 -72°; C14-C15-C16-S17 -59°,0.00
2,F1-C2-C5-N6 -120°; C9-C10-O11-C12 4°; C10-O11-C12-O13 -177°; O13-C14-C15-C16 -72°; C14-C15-C16-S17 -58°,2.01
3,F1-C2-C5-N6 -123°; C9-C10-O11-C12 -7°; C10-O11-C12-O13 75°; O13-C14-C15-C16 -66°; C14-C15-C16-S17 -58°,4.02
4,F1-C2-C5-N6 -2°; C9-C10-O11-C12 -7°; C10-O11-C12-O13 76°; O13-C14-C15-C16 -79°; C14-C15-C16-S17 -65°,5.74
5,F1-C2-C5-N6 -121°; C9-C10-O11-C12 -8°; C10-O11-C12-O13 76°; O13-C14-C15-C16 -74°; C14-C15-C16-S17 -179°,8.15